A distorted molecule, calculated positions (Å) and forces (eV/Å, ±0.009). Atoms in the order of the SMILES, hydrogens last

CC(C)C[C@H](CN)c1ccc([N+](=O)[O-])cc1

Energy above the relaxed shape: 2.66 eV

atom x y z Fx Fy Fz
C1 0.48 -2.74 -1.11 1.16 -3.11 2.40
C2 -0.73 -1.89 -1.12 2.76 2.87 3.95
C3 -1.81 -2.49 -1.75 -4.99 -2.29 -1.91
C4 -1.11 -1.41 0.37 1.11 0.87 -2.58
C5 0.02 -0.64 1.13 -7.06 -1.83 0.98
C6 -0.65 -0.31 2.47 1.06 1.33 3.67
N7 -1.74 0.68 2.50 1.38 -0.65 -3.15
C8 0.45 0.54 0.56 3.91 5.78 -4.73
C9 -0.35 1.51 -0.25 1.58 -3.33 2.81
C10 0.24 2.57 -0.84 -2.30 0.59 -0.55
C11 1.57 2.79 -0.69 1.90 0.18 -0.56
N12 2.11 3.91 -1.36 1.21 5.15 -1.74
O13 3.35 4.20 -1.28 -2.32 -1.35 0.02
O14 1.32 4.75 -1.95 1.50 -2.54 1.38
C15 2.49 1.96 -0.08 -5.63 -2.72 1.19
C16 1.90 0.80 0.55 -2.45 1.41 -0.84
H17 0.26 -3.70 -0.48 0.18 1.36 -1.09
H18 1.40 -2.37 -0.62 -0.65 0.41 -0.42
H19 0.75 -3.10 -2.08 0.15 -0.09 -0.71
H20 -0.39 -1.00 -1.63 -0.31 0.76 -0.43
H21 -2.14 -3.45 -1.29 0.28 0.72 0.21
H22 -2.75 -1.85 -1.81 1.23 -0.66 -0.03
H23 -1.57 -2.85 -2.75 0.02 0.36 -0.47
H24 -1.45 -2.24 0.94 -0.03 -0.83 0.53
H25 -1.95 -0.75 0.25 -0.38 0.24 0.12
H26 0.71 -1.34 1.32 3.22 -2.19 0.82
H27 -1.03 -1.18 3.03 0.45 0.07 -0.64
H28 0.21 0.15 3.12 -1.03 -1.03 -0.70
H29 -2.27 0.69 3.31 -0.84 -0.24 1.85
H30 -1.34 1.58 2.35 -0.08 0.64 0.02
H31 -1.39 1.32 -0.33 -0.78 0.00 -0.16
H32 -0.45 3.22 -1.40 1.06 -0.09 0.24
H33 3.47 2.15 -0.01 3.74 0.81 0.02
H34 2.48 0.08 1.05 0.92 -0.60 0.49